# Calculated conformers (gas phase, atoms numbered as in the SMILES, hydrogens last, ±0.4 kJ/mol)

## Cc1ccnc2nc(CCO)nnc12

conformer: shape, energy above the lowest (kJ/mol)
1: N7-C8-C9-C10 -14°; C8-C9-C10-O11 67°; C9-C10-O11-H24 -66°; hydrogen bond O11-H···N7 2.15 Å, 0.00
2: N7-C8-C9-C10 -148°; C8-C9-C10-O11 -72°; C9-C10-O11-H24 59°; hydrogen bond O11-H···N12 2.08 Å, 2.62
3: N7-C8-C9-C10 -101°; C8-C9-C10-O11 54°; C9-C10-O11-H24 49°, 10.56
4: N7-C8-C9-C10 -124°; C8-C9-C10-O11 61°; C9-C10-O11-H24 -171°, 12.65
5: N7-C8-C9-C10 -86°; C8-C9-C10-O11 -180°; C9-C10-O11-H24 -67°, 13.19

## Cc1ccncc1B(O)OC(=O)N[C@H]1CCNC[C@H]1[N+](=O)[O-]

1: C6-C7-B8-O9 -179°; C7-B8-O9-H29 180°; C7-B8-O10-C11 -180°; B8-O10-C11-O12 1°; O10-C11-N13-C14 178°; N13 on C14 equatorial; N20 on C19 axial; hydrogen bond O9-H···O12 1.82 Å, 0.00
2: C6-C7-B8-O9 9°; C7-B8-O9-H29 -180°; C7-B8-O10-C11 178°; B8-O10-C11-O12 3°; O10-C11-N13-C14 -2°; N13 on C14 equatorial; N20 on C19 axial; hydrogen bond O9-H···O12 1.80 Å, 12.28
3: C6-C7-B8-O9 -179°; C7-B8-O9-H29 -180°; C7-B8-O10-C11 178°; B8-O10-C11-O12 2°; O10-C11-N13-C14 -8°; N13 on C14 axial; N20 on C19 equatorial; hydrogen bond O9-H···O12 1.81 Å; hydrogen bond N13-H···O21 2.25 Å, 14.50
4: C6-C7-B8-O9 -180°; C7-B8-O9-H29 179°; C7-B8-O10-C11 -180°; B8-O10-C11-O12 1°; O10-C11-N13-C14 176°; hydrogen bond O9-H···O12 1.82 Å, 25.12
5: C6-C7-B8-O9 149°; C7-B8-O9-H29 -180°; C7-B8-O10-C11 -43°; B8-O10-C11-O12 -30°; O10-C11-N13-C14 170°; N13 on C14 equatorial; N20 on C19 axial, 27.66

## Cc1ccncc1N(C)c1c(S(N)(=O)=O)n[nH]c1CO

1: C6-C7-N8-C9 -15°; C7-N8-C10-C11 137°; C10-C11-S12-N13 177°; C11-S12-N13-H30 64°; N17-C18-C19-O20 -81°, 0.00
2: C6-C7-N8-C9 -15°; C7-N8-C10-C11 138°; C10-C11-S12-N13 178°; C11-S12-N13-H30 -65°; N17-C18-C19-O20 -37°, 4.81
3: C6-C7-N8-C9 -17°; C7-N8-C10-C11 -51°; C10-C11-S12-N13 78°; C11-S12-N13-H30 120°; N17-C18-C19-O20 48°, 9.83
4: C6-C7-N8-C9 13°; C7-N8-C10-C11 -140°; C10-C11-S12-N13 -175°; C11-S12-N13-H30 -109°; N17-C18-C19-O20 -22°, 12.96
5: C6-C7-N8-C9 17°; C7-N8-C10-C11 48°; C10-C11-S12-N13 -79°; C11-S12-N13-H30 -121°; N17-C18-C19-O20 98°, 16.79

## Cc1ccncc1N(C)c1ccc(F)nc1NCOCC(F)(F)F

1: C6-C7-N8-C9 11°; C7-N8-C10-C11 43°; N15-C16-N17-C18 18°; C16-N17-C18-O19 69°; N17-C18-O19-C20 -125°, 0.00
2: C6-C7-N8-C9 -10°; C7-N8-C10-C11 -44°; N15-C16-N17-C18 -27°; C16-N17-C18-O19 -81°; N17-C18-O19-C20 -167°, 8.10
3: C6-C7-N8-C9 -12°; C7-N8-C10-C11 -41°; N15-C16-N17-C18 1°; C16-N17-C18-O19 -88°; N17-C18-O19-C20 -68°, 9.01
4: C6-C7-N8-C9 103°; C7-N8-C10-C11 112°; N15-C16-N17-C18 -1°; C16-N17-C18-O19 -94°; N17-C18-O19-C20 82°, 9.14

## Cc1ccncc1S(=O)(=O)c1cccc2cccnc12

1: C6-C7-S8-O9 137°; C7-S8-C11-C12 -125°, 0.00
2: C6-C7-S8-O9 -175°; C7-S8-C11-C12 -122°, 2.62
3: C6-C7-S8-O9 -9°; C7-S8-C11-C12 -6°, 19.56

## Cc1ccnn1C(=O)OCNC[C@]12CCCO[C@H]1CC2

1: N5-N6-C7-O8 177°; N6-C7-O9-C10 176°; C7-O9-C10-N11 -99°; O9-C10-N11-C12 65°; C10-N11-C12-C13 165°, 0.00
2: N5-N6-C7-O8 -172°; N6-C7-O9-C10 -173°; C7-O9-C10-N11 71°; O9-C10-N11-C12 49°; C10-N11-C12-C13 65°, 0.75
3: N5-N6-C7-O8 -176°; N6-C7-O9-C10 -176°; C7-O9-C10-N11 171°; O9-C10-N11-C12 -58°; C10-N11-C12-C13 -65°, 3.88
4: N5-N6-C7-O8 -1°; N6-C7-O9-C10 180°; C7-O9-C10-N11 180°; O9-C10-N11-C12 62°; C10-N11-C12-C13 175°; C12 on C13 axial; C20 on C13 axial; C19 on C18 axial, 6.07
5: N5-N6-C7-O8 175°; N6-C7-O9-C10 178°; C7-O9-C10-N11 71°; O9-C10-N11-C12 154°; C10-N11-C12-C13 69°; C12 on C13 axial; C20 on C13 axial; C19 on C18 axial, 7.20